Enthalpies of homolysis (computed, gas phase, 298.15 K, ±1.8 kJ/mol)

NC(=O)CCCCl:

bond: radicals formed; enthalpy of homolysis (kJ/mol)
C-N: [NH2] + O=[C]CCCCl; 416.4
C-C: N[C]=O + [CH2]CCCl; 371.7
C-C: [CH2]C(N)=O + [CH2]CCl; 365.8
C-C: [CH2]CC(N)=O + [CH2]Cl; 376.9
C-Cl: [CH2]CCC(N)=O + [Cl]; 361.6
N-H: [NH]C(=O)CCCCl + [H]; 470.9
C-H: NC(=O)[CH]CCCl + [H]; 398.9
C-H: NC(=O)C[CH]CCl + [H]; 413.3
C-H: NC(=O)CC[CH]Cl + [H]; 410.8

NC(=O)CCCl:

C-N: [NH2] + O=[C]CCCl; 415.3
C-C: N[C]=O + [CH2]CCl; 362.8
C-C: [CH2]C(N)=O + [CH2]Cl; 356.4
C-Cl: [CH2]CC(N)=O + [Cl]; 354.2
N-H: [NH]C(=O)CCCl + [H]; 470.6
C-H: NC(=O)[CH]CCl + [H]; 398.7
C-H: NC(=O)C[CH]Cl + [H]; 408.8

NC(=O)CCF:

C-N: [NH2] + O=[C]CCF; 418.4
C-C: N[C]=O + [CH2]CF; 369.1
C-C: [CH2]C(N)=O + [CH2]F; 372.0
C-F: [CH2]CC(N)=O + [F]; 473.6
N-H: [NH]C(=O)CCF + [H]; 472.3
C-H: NC(=O)[CH]CF + [H]; 403.6
C-H: NC(=O)C[CH]F + [H]; 417.7

NC(=O)CCO:

C-N: [NH2] + O=[C]CCO; 419.6
C-C: N[C]=O + [CH2]CO; 378.1
C-C: [CH2]C(N)=O + [CH2]O; 361.1
C-O: [CH2]CC(N)=O + [OH]; 406.4
N-H: [NH]C(=O)CCO + [H]; 474.0
C-H: NC(=O)[CH]CO + [H]; 403.4
C-H: NC(=O)C[CH]O + [H]; 393.9
O-H: NC(=O)CC[O] + [H]; 448.8

NC(=O)CCON=O:

C-N: [NH2] + O=[C]CCON=O; 416.7
C-C: N[C]=O + [CH2]CON=O; 367.6
C-C: [CH2]C(N)=O + [CH2]ON=O; 353.4
C-O: [CH2]CC(N)=O + [O]N=O; 250.8
N-O: NC(=O)CC[O] + [N]=O; 170.4
N-H: [NH]C(=O)CCON=O + [H]; 471.4
C-H: NC(=O)[CH]CON=O + [H]; 401.9
C-H: NC(=O)C[CH]ON=O + [H]; 402.5

NC(=O)CCP(=O)(O)O:

C-N: [NH2] + O=[C]CCP(=O)(O)O; 432.4
C-C: N[C]=O + [CH2]CP(=O)(O)O; 383.9
C-C: [CH2]C(N)=O + [CH2]P(=O)(O)O; 383.8
C-P: [CH2]CC(N)=O + O=[P](O)O; 406.8
O-P: NC(=O)CC[P](=O)O + [OH]; 513.0
N-H: [NH]C(=O)CCP(=O)(O)O + [H]; 479.9
C-H: NC(=O)[CH]CP(=O)(O)O + [H]; 392.4
C-H: NC(=O)C[CH]P(=O)(O)O + [H]; 419.0
O-H: NC(=O)CCP([O])(=O)O + [H]; 480.7